Computed electron affinities of radicals (isolated molecules, 298.15 K, ±0.03 eV)

radical: anion; electron affinity (eV)
- [CH2]S(=O)C(C=C)CC(C=C)OC(F)(F)F: C=CC(CC(C=C)S([CH2-])=O)OC(F)(F)F; 2.037
- C=C[C](CC(C=C)OC(F)(F)F)S(C)=O: C=C[C-](CC(C=C)OC(F)(F)F)S(C)=O; 2.058